Enthalpies of isomers (calculated, isolated molecules, 298.15 K, ±0.009 eV):

C7H5NO:

isomer: enthalpy above the lowest of these (eV)
C#C/C=C/C(=O)CC#N: 0.000
C#C/C=C\C(=O)CC#N: 0.074

C6H11NO4S:

CO[C@@]1([N+](=O)[O-])CCS[C@H](O)C1: 0.000
CO[C@@]1([N+](=O)[O-])CCS[C@@H](O)C1: 0.069

C7H9ClO:

C=C[C@@H]1CC[C@H](Cl)C1=O: 0.000
C=C[C@@H]1CC[C@@H](Cl)C1=O: 0.009

C8H16O4:

CC(=O)O[C@@H](O)[C@H](O)CC(C)C: 0.000
CC(=O)O[C@@H](O)[C@@H](O)CC(C)C: 0.006